Calculated vibrations (gas phase, harmonic)

O=C(O)[C@@](O)([C@@H]1NCSC[C@@H]1Nc1ncccn1)n1cnnn1, C11H14N8O3S

Frequencies (harmonic, cm-1): 33, 36, 49, 61, 80, 93, 103, 116, 142, 151, 181, 202, 231, 259, 272, 298, 308, 357, 366, 379, 409, 416, 461, 485, 495, 515, 546, 589, 643, 664, 670, 695, 710, 722, 731, 743, 780, 802, 812, 826, 827, 838, 869, 882, 909, 926, 953, 983, 986, 1000, 1008, 1009, 1014, 1029, 1050, 1064, 1090, 1097, 1110, 1114, 1127, 1134, 1181, 1201, 1225, 1230, 1241, 1251, 1258, 1286, 1291, 1308, 1317, 1336, 1351, 1355, 1375, 1389, 1440, 1449, 1453, 1465, 1478, 1480, 1491, 1506, 1510, 1514, 1623, 1631, 1847, 3051, 3062, 3065, 3116, 3127, 3135, 3181, 3185, 3231, 3258, 3309, 3497, 3529, 3572
Zero-point energy: 743.2 kJ/mol
Entropy at 298.15 K (vibrations below 60 cm^-1 counted as 60): 596.2 J/(mol K)
Rotational constants (GHz): 0.304, 0.255, 0.166

O=C(O)[C@@](O)([C@@H]1NCSC[C@H]1Nc1ncccn1)n1cnnn1, C11H14N8O3S

Frequencies (harmonic, cm-1): 34, 53, 64, 68, 71, 93, 102, 104, 123, 175, 186, 198, 220, 240, 270, 300, 316, 336, 371, 384, 410, 414, 434, 444, 476, 488, 529, 575, 607, 638, 640, 659, 668, 684, 696, 720, 732, 786, 794, 800, 813, 826, 871, 878, 886, 907, 934, 951, 979, 999, 1006, 1011, 1016, 1047, 1073, 1085, 1092, 1110, 1117, 1124, 1147, 1158, 1182, 1190, 1200, 1223, 1235, 1249, 1257, 1267, 1290, 1311, 1314, 1331, 1350, 1367, 1387, 1395, 1398, 1436, 1445, 1473, 1481, 1487, 1503, 1504, 1528, 1576, 1614, 1651, 1864, 3030, 3066, 3069, 3084, 3114, 3135, 3162, 3181, 3183, 3237, 3300, 3500, 3620, 3721
Zero-point energy: 740.7 kJ/mol
Entropy at 298.15 K (vibrations below 60 cm^-1 counted as 60): 600.7 J/(mol K)
Rotational constants (GHz): 0.350, 0.234, 0.177

O=C(O)[C@@](O)([C@H]1NCSC[C@@H]1Nc1ncccn1)n1cnnn1, C11H14N8O3S

Frequencies (harmonic, cm-1): 16, 36, 46, 59, 69, 77, 87, 116, 141, 159, 187, 208, 241, 248, 272, 303, 313, 357, 376, 396, 411, 413, 429, 456, 507, 533, 551, 569, 612, 640, 646, 663, 677, 694, 724, 725, 740, 788, 799, 803, 820, 844, 881, 892, 928, 934, 954, 989, 1002, 1004, 1010, 1031, 1048, 1059, 1086, 1093, 1109, 1112, 1116, 1134, 1142, 1169, 1180, 1189, 1205, 1223, 1228, 1256, 1270, 1283, 1294, 1319, 1322, 1326, 1365, 1375, 1383, 1390, 1438, 1446, 1455, 1466, 1481, 1488, 1489, 1502, 1552, 1561, 1621, 1638, 1815, 2897, 3030, 3042, 3051, 3060, 3130, 3132, 3176, 3180, 3232, 3305, 3458, 3584, 3623
Zero-point energy: 741.1 kJ/mol
Entropy at 298.15 K (vibrations below 60 cm^-1 counted as 60): 600.8 J/(mol K)
Rotational constants (GHz): 0.332, 0.219, 0.168

O=C(O)[C@@](O)([C@H]1NCSC[C@H]1Nc1ncccn1)n1cnnn1, C11H14N8O3S

Frequencies (harmonic, cm-1): 23, 36, 52, 73, 81, 88, 109, 119, 140, 167, 168, 180, 235, 252, 262, 297, 319, 360, 378, 388, 409, 418, 471, 496, 513, 534, 562, 592, 608, 637, 649, 665, 686, 690, 715, 727, 733, 750, 800, 801, 816, 845, 875, 878, 920, 933, 945, 988, 1000, 1001, 1008, 1011, 1015, 1039, 1049, 1085, 1094, 1112, 1114, 1118, 1129, 1146, 1192, 1201, 1223, 1226, 1239, 1250, 1262, 1290, 1294, 1313, 1324, 1333, 1350, 1363, 1381, 1384, 1443, 1447, 1453, 1468, 1480, 1485, 1493, 1499, 1536, 1550, 1618, 1638, 1820, 3033, 3050, 3058, 3073, 3106, 3120, 3134, 3173, 3179, 3231, 3321, 3478, 3581, 3626
Zero-point energy: 741.8 kJ/mol
Entropy at 298.15 K (vibrations below 60 cm^-1 counted as 60): 595.1 J/(mol K)
Rotational constants (GHz): 0.334, 0.246, 0.178

O=C(O)[C@@](O)(CCNc1ncns1)C(F)(F)F, C7H8F3N3O3S

Frequencies (harmonic, cm-1): 22, 45, 61, 65, 83, 98, 134, 162, 200, 220, 241, 272, 295, 301, 326, 371, 383, 405, 470, 522, 549, 560, 592, 593, 626, 666, 681, 718, 747, 755, 767, 774, 807, 847, 895, 929, 965, 1019, 1067, 1088, 1121, 1183, 1214, 1226, 1231, 1246, 1257, 1301, 1312, 1315, 1342, 1358, 1414, 1425, 1466, 1484, 1497, 1519, 1555, 1590, 1844, 3046, 3084, 3134, 3149, 3226, 3339, 3646, 3679
Zero-point energy: 451.7 kJ/mol
Entropy at 298.15 K (vibrations below 60 cm^-1 counted as 60): 536.4 J/(mol K)
Rotational constants (GHz): 0.827, 0.236, 0.220

O=C(O)[C@@H](O)C[C@@]12C[C@@H](NC[C@H]3NCCS3)C[C@@H]1NC[C@H]2[N+](=O)[O-], C14H24N4O5S

Frequencies (harmonic, cm-1): 16, 26, 34, 38, 42, 48, 59, 66, 85, 97, 110, 133, 149, 159, 184, 227, 240, 261, 294, 305, 319, 326, 365, 387, 397, 424, 437, 446, 464, 485, 518, 522, 563, 578, 585, 592, 609, 655, 669, 715, 730, 741, 773, 788, 801, 832, 839, 846, 861, 877, 887, 894, 915, 924, 953, 956, 972, 987, 1000, 1017, 1027, 1037, 1048, 1052, 1085, 1097, 1107, 1113, 1136, 1143, 1149, 1153, 1167, 1170, 1179, 1193, 1210, 1212, 1215, 1241, 1254, 1258, 1274, 1284, 1287, 1304, 1309, 1323, 1330, 1340, 1348, 1356, 1366, 1370, 1371, 1375, 1391, 1403, 1409, 1412, 1413, 1455, 1477, 1480, 1481, 1486, 1492, 1496, 1502, 1508, 1515, 1538, 1601, 1807, 2962, 2968, 3030, 3044, 3046, 3048, 3062, 3062, 3065, 3070, 3093, 3094, 3094, 3099, 3108, 3116, 3117, 3119, 3130, 3500, 3524, 3574, 3742, 3770
Zero-point energy: 1061.1 kJ/mol
Entropy at 298.15 K (vibrations below 60 cm^-1 counted as 60): 681.5 J/(mol K)
Rotational constants (GHz): 0.350, 0.126, 0.112